Calculated reaction enthalpies from bond strengths (gas phase, 298.15 K, bond dissociation enthalpies in kJ/mol, ±2 kJ/mol):

NC(=O)c1ccnc(O)n1 + [H][H] -> O + NC(=O)c1ccncn1
Broken: O-C in NC(=O)c1ccnc(O)n1 496.0, H-H in [H][H] 435.4
Formed: O-H in O 496.4, C-H in NC(=O)c1ccncn1 457.4
ΔH = 931.4 - 953.8 = -22.4 kJ/mol

NC(=O)c1nccc(Cl)n1 + S -> NS + O=Cc1nccc(Cl)n1
Broken: N-C in NC(=O)c1nccc(Cl)n1 428.0, S-H in S 380.5
Formed: N-S in NS 278.6, C-H in O=Cc1nccc(Cl)n1 383.2
ΔH = 808.5 - 661.8 = 146.7 kJ/mol